Calculated bonds broken and formed (isolated molecules, 298.15 K, bond dissociation enthalpies in kcal/mol, ±0.6 kcal/mol):

CS(=O)(=O)c1c(Cl)cccc1CO + hydrogen peroxide (OO) -> OCc1cccc(Cl)c1O + CS(=O)(=O)O; broken C-S in CS(=O)(=O)c1c(Cl)cccc1CO 78.6, O-O in hydrogen peroxide (OO) 50.1; formed C-O in OCc1cccc(Cl)c1O 115.6, S-O in CS(=O)(=O)O 90.4; ΔH 128.7 - 206.0 = -77.3 kcal/mol

CS(=O)(=O)c1c(F)cccc1CO + chloromethane (CCl) -> methane (C) + CS(=O)(=O)c1c(F)cc(Cl)cc1CO; broken H-C in CS(=O)(=O)c1c(F)cccc1CO 113.3, C-Cl in chloromethane (CCl) 83.6; formed H-C in methane (C) 104.7, C-Cl in CS(=O)(=O)c1c(F)cc(Cl)cc1CO 96.3; ΔH 196.9 - 201.0 = -4.1 kcal/mol